# Enthalpies of isomers (computed, isolated molecules, 298.15 K)

## C8H7NOS (±0.02 eV)

isomer: ΔH relative to the lowest isomer listed (eV)
N#CCCC(=O)c1cccs1: 0.000
O=C=C(S)Cc1ccncc1: 0.763
C#CC/C(=N/O)c1cccs1: 3.089

## C11H21N3O4S (±0.013 eV)

C[C@]1(N[C@]2(O)COCC[C@H]2S)N[C@@H](C=O)OC[C@H]1N: 0.000
C[C@]1(N[C@]2(O)COCC[C@@H]2S)N[C@@H](C=O)OC[C@H]1N: 0.057
C[C@]1(N[C@]2(O)COCC[C@H]2S)N[C@H](C=O)OC[C@@H]1N: 0.169

## C15H21NO2S2 (±0.013 eV)

O=S(=O)(c1ccccc1)[C@H]1CCN[C@@H]2CCCS[C@H]2C1: 0.000
O=S(=O)(c1ccccc1)[C@H]1CCN[C@@H]2CCCS[C@@H]2C1: 0.014
O=S(=O)(c1ccccc1)[C@H]1CCN[C@H]2CCCS[C@@H]2C1: 0.032
O=S(=O)(c1ccccc1)[C@H]1CCN[C@H]2CCCS[C@H]2C1: 0.056

## C17H25P (±0.012 eV)

C[C@H]1CCCC[C@@H]1/C=C/c1cccc(P(C)C)c1: 0.000
C[C@H]1CCCC[C@@H]1/C=C\c1cccc(P(C)C)c1: 0.044
C[C@H]1CCCC[C@H]1/C=C/c1cccc(P(C)C)c1: 0.067

## C14H14F3N (±0.012 eV)

N#C[C@@H]1CC[C@H](c2ccc(C(F)(F)F)cc2)CC1: 0.000
N#C[C@@H]1CC[C@@H](c2ccc(C(F)(F)F)cc2)CC1: 0.021

## C18H22O (±0.04 eV)

CC[C@H](Oc1ccc2ccccc2c1)C1CCCC1: 0.000
COC1(Cc2cccc3ccccc23)CCCCC1: 0.009
c1ccc2c(OCC3CCCCCC3)cccc2c1: 0.151
C(#C[C@H]1CCC[C@@H]2CCOC[C@@H]2C1)c1ccccc1: 1.886